Computed proton affinities (isolated molecules, 298.15 K, ±2 kJ/mol)

**C=CCOC(=O)C(N)OC(C)=O**

ion formed: atom; proton affinity (kJ/mol)
C=CCOC(=O)C([NH3+])OC(C)=O: N; 906
C=CCOC(=[OH+])C(N)OC(C)=O: O; 877
C=CCOC(=O)C(N)OC(C)=[OH+]: O; 876

**Cc1nc(CCO)nnc1C(C)(C)C**

Cc1nc(CCO)[nH+]nc1C(C)(C)C: N; 969
Cc1nc(CCO)n[nH+]c1C(C)(C)C: N; 942
Cc1[nH+]c(CCO)nnc1C(C)(C)C: N; 932